# Electron affinities of radicals (computed, gas phase, 298.15 K, ±2 kJ/mol)

radical: anion, electron affinity (kJ/mol)
CN(C)CN=C[CH]S(C)(=O)=O: CN(C)CN=C[CH-]S(C)(=O)=O, 271
[CH2]S(=O)(=O)CC=NCN(C)C: [CH2-]S(=O)(=O)CC=NCN(C)C, 238
[NH]C1CC(=O)N(C=O)C1: [NH-]C1CC(=O)N(C=O)C1, 165
NC1[CH]C(=O)N(C=O)C1: NC1[CH-]C(=O)N(C=O)C1, 237
[NH]c1coc(C(=O)O)n1: [NH-]c1coc(C(=O)O)n1, 208
Nc1coc(C([O])=O)n1: Nc1coc(C(=O)[O-])n1, 370